Calculated bond dissociation enthalpies (isolated molecules, 298.15 K, from a machine-learned potential, ±0.02 eV)

**O=CCOB(O)O**

bond	radicals formed	bond dissociation enthalpy (eV)
B-O	O=CCO[B]O + [OH]	6.504
B-O	[O]CC=O + O[B]O	5.908
O-H	[O]B(O)OCC=O + [H]	5.227
C-H	O=[C]COB(O)O + [H]	3.854
C-O	[CH2]C=O + [O]B(O)O	3.808
C-H	O=C[CH]OB(O)O + [H]	3.596
C-C	[CH]=O + [CH2]OB(O)O	3.463

**c1cc2n[nH]cc2nn1**

bond	radicals formed	bond dissociation enthalpy (eV)
C-H	[c]1[nH]nc2ccnnc12 + [H]	5.253
C-H	[c]1cnnc2c[nH]nc12 + [H]	4.860
C-H	[c]1cc2n[nH]cc2nn1 + [H]	4.813
N-H	C1=c2nnccc2=N[N]1 + [H]	4.253

**COC(=O)c1nc(CO)cs1**

bond	radicals formed	bond dissociation enthalpy (eV)
C-H	COC(=O)c1nc(CO)[c]s1 + [H]	5.148
O-H	COC(=O)c1nc(C[O])cs1 + [H]	4.574
C-C	CO[C]=O + OCc1cs[c]n1	4.508
C-C	COC(=O)c1n[c]cs1 + [CH2]O	4.471
C-O	C[O] + O=[C]c1nc(CO)cs1	4.342
C-H	[CH2]OC(=O)c1nc(CO)cs1 + [H]	4.315
C-O	[CH3] + [O]C(=O)c1nc(CO)cs1	3.875
C-O	[CH2]c1csc(C(=O)OC)n1 + [OH]	3.605
C-H	COC(=O)c1nc([CH]O)cs1 + [H]	3.568

**CC(=O)CNS(=O)(=O)c1cccc(F)c1**

bond	radicals formed	bond dissociation enthalpy (eV)
C-F	CC(=O)CNS(=O)(=O)c1c[c]ccc1 + [F]	5.468
C-H	CC(=O)CNS(=O)(=O)c1[c]c(F)ccc1 + [H]	5.050
C-H	CC(=O)CNS(=O)(=O)c1[c]ccc(F)c1 + [H]	5.015
C-H	CC(=O)CNS(=O)(=O)c1cc[c]c(F)c1 + [H]	5.013
C-H	CC(=O)CNS(=O)(=O)c1c[c]cc(F)c1 + [H]	4.924
N-H	CC(=O)C[N]S(=O)(=O)c1cccc(F)c1 + [H]	4.549
C-H	[CH2]C(=O)CNS(=O)(=O)c1cccc(F)c1 + [H]	4.195
C-C	[CH3] + O=[C]CNS(=O)(=O)c1cccc(F)c1	3.781
C-N	[CH2]C(C)=O + [NH]S(=O)(=O)c1cccc(F)c1	3.699
C-S	CC(=O)CN[S](=O)=O + Fc1c[c]ccc1	3.689
C-H	CC(=O)[CH]NS(=O)(=O)c1cccc(F)c1 + [H]	3.609
C-C	C[C]=O + [CH2]NS(=O)(=O)c1cccc(F)c1	3.477
N-S	CC(=O)C[NH] + O=[S](=O)c1cccc(F)c1	3.275

**COC(=O)CC=CC(=O)CC(C)C**

bond	radicals formed	bond dissociation enthalpy (eV)
C-H	COC(=O)CC=[C]C(=O)CC(C)C + [H]	4.769
C-H	COC(=O)C[C]=CC(=O)CC(C)C + [H]	4.721
C-H	[CH2]C(C)CC(=O)C=CCC(=O)OC + [H]	4.421
C-O	C[O] + CC(C)CC(=O)C=CC[C]=O	4.363
C-H	[CH2]OC(=O)CC=CC(=O)CC(C)C + [H]	4.325
C-C	[CH2]C(=O)OC + [CH]=CC(=O)CC(C)C	4.202
C-H	COC(=O)CC=CC(=O)C[C](C)C + [H]	4.193
C-C	[CH]=CCC(=O)OC + CC(C)C[C]=O	4.183
C-H	COC(=O)CC=CC(=O)[CH]C(C)C + [H]	3.983
C-O	[CH3] + CC(C)CC(=O)C=CCC([O])=O	3.847
C-C	C[CH]CC(=O)C=CCC(=O)OC + [CH3]	3.831
C-C	COC(=O)CC=C[C]=O + [CH2]C(C)C	3.650
C-C	[CH2]C(=O)C=CCC(=O)OC + C[CH]C	3.582
C-H	COC(=O)[CH]C=CC(=O)CC(C)C + [H]	3.534
C-C	CO[C]=O + [CH2]C=CC(=O)CC(C)C	3.284

**C=C(C)CC(C#N)=NO**

bond	radicals formed	bond dissociation enthalpy (eV)
C-C	C=C(C)C[C]=NO + [C]#N	5.309
C-H	[CH]=C(C)CC(C#N)=NO + [H]	4.879
C-C	C=[C]CC(C#N)=NO + [CH3]	4.385
C-H	[CH2]C(=C)CC(C#N)=NO + [H]	3.855
C-C	C=[C]C + [CH2]C(C#N)=NO	3.706
O-H	C=C(C)CC(C#N)=N[O] + [H]	3.667
C-C	[CH2]C(=C)C + N#C[C]=NO	3.643
C-H	C=C(C)[CH]C(C#N)=NO + [H]	3.540
N-O	C=C(C)CC(=[N])C#N + [OH]	2.809